Distorted molecules: calculated forces (eV/Å, ±0.009) and positions (Å); atoms in the order of the SMILES, hydrogens last

COC(=O)CO/C=C\C(C)C

Energy above the relaxed shape: 0.258 eV

25
forces, positions
C -0.317 1.770 0.996 -1.958 2.508 2.950
O 0.819 -0.391 -0.540 -0.676 1.911 2.964
C -1.373 -0.068 0.465 -0.311 1.324 1.791
O 0.664 -0.007 -0.094 -1.073 1.257 0.862
C -0.457 0.606 0.554 1.074 0.718 1.900
O 0.029 -0.763 -0.150 1.452 0.090 0.736
C -0.379 -0.774 -2.275 0.885 -1.161 0.619
C -0.242 -0.736 2.785 0.539 -1.640 -0.616
C -0.022 -0.688 -1.033 0.561 -0.874 -1.866
C 0.269 0.611 -0.262 1.402 -1.635 -2.915
C 0.060 -0.540 0.271 -0.855 -0.639 -2.385
H 0.163 -0.706 0.287 -2.033 3.335 2.213
H -0.044 -0.442 -0.847 -2.048 2.965 3.966
H -0.017 -0.359 -0.172 -2.765 1.810 2.798
H 0.050 0.113 -0.095 1.077 0.046 2.769
H 0.334 0.151 0.127 1.753 1.535 2.089
H 0.161 0.303 -0.108 0.770 -1.759 1.524
H 0.382 0.927 -0.087 0.137 -2.682 -0.621
H 0.404 0.673 0.018 1.008 0.073 -1.660
H 0.151 -0.135 0.363 1.411 -1.063 -3.860
H 0.248 0.120 0.369 0.948 -2.602 -3.175
H -0.764 -0.152 -0.345 2.450 -1.749 -2.556
H 0.124 0.446 -0.606 -0.847 -0.099 -3.308
H -0.056 -0.108 0.101 -1.347 -1.589 -2.590
H -0.186 0.150 0.276 -1.443 -0.089 -1.669

C/C=C\[C@H]1C[C@@H]1NC(C)=O

Energy above the relaxed shape: 1.340 eV

23
forces, positions
C 0.008 -0.017 -0.010 -2.943 0.454 0.063
C -0.026 0.006 -0.026 -2.288 -0.604 0.895
C -0.013 -0.037 0.005 -1.002 -0.659 1.255
C 0.011 0.044 -0.025 0.052 0.307 0.907
C 0.012 0.033 0.016 1.196 0.541 1.862
C -0.156 -0.139 0.076 1.438 -0.214 0.596
N 0.428 0.103 -1.571 2.199 0.428 -0.422
C 4.369 2.711 -3.776 2.019 0.252 -1.768
C 0.521 0.313 -0.352 0.805 -0.545 -2.174
O -5.311 -3.216 5.663 2.954 0.819 -2.735
H 0.004 0.007 0.014 -3.379 0.017 -0.836
H -0.003 -0.003 0.005 -3.757 0.927 0.613
H 0.000 0.009 -0.005 -2.250 1.233 -0.244
H 0.013 0.015 0.001 -2.933 -1.407 1.233
H 0.009 -0.005 0.013 -0.680 -1.499 1.862
H -0.006 0.004 0.004 -0.232 1.169 0.322
H 0.018 0.000 -0.028 1.199 -0.017 2.787
H -0.003 0.013 0.002 1.592 1.543 1.922
H 0.036 0.039 -0.059 1.567 -1.287 0.691
H 0.023 0.064 -0.007 3.071 0.868 -0.173
H -0.021 -0.008 0.009 0.789 -0.609 -3.256
H 0.067 -0.004 0.026 0.842 -1.547 -1.747
H 0.024 0.067 0.022 -0.109 -0.076 -1.814

CP(C)/C=C/[S@](C)=O

Energy above the relaxed shape: 1.272 eV

19
forces, positions
C 1.001 -1.060 4.702 0.543 2.581 -1.334
P 0.736 -0.683 1.290 0.245 0.804 -1.661
C -0.253 0.578 -1.346 -1.566 0.818 -1.826
C -2.977 3.914 -1.246 0.326 0.204 0.119
C 1.276 -2.590 1.340 1.002 -0.797 0.513
S 5.898 -2.974 -2.439 0.970 -1.272 2.221
C -0.065 0.423 -6.499 0.350 -2.904 2.041
O -4.946 3.751 3.160 0.031 -0.497 2.870
H -1.281 -0.791 -0.422 1.594 2.848 -0.980
H -0.743 2.312 -3.860 0.382 3.123 -2.145
H 0.618 -0.410 -0.521 -0.167 2.969 -0.554
H -0.087 0.613 0.293 -2.087 1.307 -1.023
H -0.177 -0.309 0.987 -1.742 1.330 -2.813
H 0.293 -0.493 -0.168 -2.023 -0.157 -1.896
H 0.491 -0.394 -0.698 -0.320 0.729 0.872
H 0.813 -0.901 -0.574 1.665 -1.295 -0.134
H 0.402 -0.223 0.747 -0.639 -2.816 1.534
H -0.217 -1.936 3.907 0.351 -3.399 2.897
H -0.783 1.172 1.347 0.993 -3.506 1.277

CC=C=CC(C)C

Energy above the relaxed shape: 2.562 eV

19
forces, positions
C 4.219 1.529 0.129 -2.786 -1.372 0.162
C -6.112 -3.308 2.940 -1.505 -1.340 -0.864
C 3.290 2.282 -1.308 -0.841 -0.296 -0.830
C 0.618 2.487 0.397 0.094 0.568 -1.079
C 1.115 -2.080 -7.139 1.363 0.760 -0.181
C -1.340 5.599 7.993 1.654 -0.453 0.590
C 2.475 2.874 5.242 1.278 2.011 0.443
H -2.603 -0.220 -1.635 -3.654 -1.506 -0.344
H 0.174 -0.563 0.664 -2.667 -2.179 0.845
H -0.229 -0.888 -0.331 -2.767 -0.394 0.699
H 0.650 -0.379 -0.749 -1.458 -2.223 -1.446
H 0.651 -1.059 0.663 -0.192 1.440 -1.745
H -1.968 -0.063 1.856 2.263 0.826 -1.033
H -0.836 0.549 -0.502 2.604 -0.406 1.198
H 0.143 -6.313 -4.250 1.776 -1.241 0.090
H 1.777 -0.442 -1.815 0.790 -0.520 1.423
H -0.585 -0.486 0.446 0.565 2.029 1.254
H -1.696 0.217 -1.270 2.283 2.151 1.056
H 0.258 0.264 -1.329 1.031 2.932 -0.031